Deprotonation enthalpies, computed (isolated molecules, 298.15 K, ±0.5 kcal/mol)

CC(CCN)CCN:

ion formed,atom,deprotonation enthalpy (kcal/mol)
CC(CC[NH-])CCN,N,387.5

Oc1nncs1:

ion formed,atom,deprotonation enthalpy (kcal/mol)
[O-]c1nncs1,O,326.4

CC(=O)OOCS:

ion formed,atom,deprotonation enthalpy (kcal/mol)
CC(=O)OOC[S-],S,337.6
[CH2-]C(=O)OOCS,C,360.6

ON1CCN=N1:

ion formed,atom,deprotonation enthalpy (kcal/mol)
[O-]N1CCN=N1,O,356.1

O=CC=CC(O)C1CC1:

ion formed,atom,deprotonation enthalpy (kcal/mol)
O=CC=CC([O-])C1CC1,O,358.1

OB(O)c1nc[nH]n1:

ion formed,atom,deprotonation enthalpy (kcal/mol)
OB(O)c1nc[n-]n1,N,344.1
[O-]B(O)c1nc[nH]n1,O,353.4

CCc1cccnc1O:

ion formed,atom,deprotonation enthalpy (kcal/mol)
CCc1cccnc1[O-],O,347.1

OCCC1COOC1:

ion formed,atom,deprotonation enthalpy (kcal/mol)
[O-]CCC1COOC1,O,366.9

C#CCC(C)C#N:

ion formed,atom,deprotonation enthalpy (kcal/mol)
[C-]#CCC(C)C#N,C,369.4
C#CC[C-](C)C#N,C,371.9